## Geometry (computed, isolated molecules, Å, at the energy minimum)

41
C11H20F2N4O3S
H -4.3023 1.9178 -0.5952
C 2.4270 0.9471 0.7351
O 0.4476 -2.7549 -0.1901
H 2.9930 0.0233 0.8360
C 2.4151 0.6492 -1.7172
H 2.8690 -0.3402 -1.6817
O -3.6467 1.2477 -0.3889
C -0.9311 -2.9902 -0.0724
H -2.3855 -0.7615 -0.3975
H 1.8811 0.7740 -2.6570
H -0.6200 0.3502 -2.0972
F 1.9157 3.1926 -0.9210
H -1.4634 -2.6474 -0.9615
C -0.4402 0.8864 1.9099
H -0.0743 0.3715 3.8245
H 3.1457 1.7538 0.6021
H -1.2111 1.2096 0.0105
H -3.3176 -0.2035 2.4389
S -1.7619 -2.2481 1.3355
H 0.3660 2.6562 0.1926
O -0.3844 2.0888 2.1133
H 1.0845 -1.4238 1.2509
H 0.2602 -2.2653 -2.3395
N -3.9345 0.9486 0.9482
C 0.9198 2.2980 -0.6693
H 2.0167 -1.5733 -0.2230
H 1.8966 1.1299 1.6642
H 3.2257 1.3738 -1.7047
N -0.3243 -0.5058 -1.6525
C -3.1426 0.0571 1.4025
H -1.0444 -4.0667 0.0365
H 1.2933 -1.0819 -2.7460
C -0.8111 0.3364 0.5284
C 0.3558 -0.2023 -0.3803
N 0.3133 -1.3036 -2.6428
H -0.4049 -0.9839 2.7839
C 1.0048 -1.4960 0.1662
N -0.1937 -0.0057 2.9004
F 0.0912 2.3476 -1.7618
C 1.5117 0.8941 -0.5010
C -2.0396 -0.5997 0.6209
SMILES: CC(C)(C(F)F)[C@@]1(NN)COCS[C@@H](/C=N\O)[C@H]1C(N)=O

43
C13H23F2NO3Si
F 2.2895 2.9934 -2.6224
H 2.7294 1.1396 -2.0376
Si -0.1035 -1.2418 1.9644
C 0.0926 1.3599 -2.6835
H -2.4247 0.0753 0.5785
H 0.1228 2.2322 -3.3317
H 0.0952 -3.3859 0.6627
H 0.4435 -2.3711 -1.2334
H -2.3493 -0.7626 2.9231
C -0.2103 0.2547 0.7579
H 1.8766 -0.7208 3.4186
C 2.2059 2.0213 -1.6722
C 0.7362 1.7312 -1.3380
C 0.7927 -0.7511 3.5332
H 0.9925 2.2156 1.1864
C 0.8387 0.5837 -0.2762
C 0.7098 -2.8173 1.3607
H 0.6369 0.5669 -3.1908
C 0.0991 3.0369 -0.8331
N -2.1772 -1.1468 -2.0362
O 1.3499 -0.5917 -0.8556
H -2.4989 -2.0209 1.6979
C 0.2298 -1.3232 -1.4122
H 0.7705 3.5961 -0.1870
C -1.8594 -1.6379 2.4933
H 0.4624 0.2191 3.9060
H -1.8179 -2.4042 3.2699
H -0.9501 1.0707 -2.5832
H -1.5191 -1.8957 -0.2689
C 1.0089 1.1421 1.0940
H 0.2134 -1.1764 -2.4864
H -0.1334 3.6731 -1.6837
H 1.6720 -2.6176 0.8898
H 0.8833 -3.4563 2.2294
H -0.8231 2.8555 -0.2868
C -1.5224 0.2385 -0.0090
H 0.5711 -1.4974 4.2984
H -1.6943 1.1014 -0.6407
C -1.2343 -1.0280 -0.8637
O -1.9862 -2.0881 -2.7919
O -3.0782 -0.3318 -2.1449
F 2.8850 2.4937 -0.5917
H 1.6747 0.6656 1.7964
SMILES: CC(C)(C(F)F)[C@@]12C[C@@]1([Si](C)(C)C)C[C@@H]([N+](=O)[O-])CO2

37
C9H17F2N3O3S2Si
H 1.7928 -1.2876 1.0554
C 0.6421 1.0560 2.6601
H -0.5579 -2.3711 -5.3984
C -0.4023 -1.7629 -4.5220
H -1.8475 0.1553 1.9869
N 0.3723 -3.8274 0.8374
H 1.7573 2.3196 -1.1709
H 1.0757 3.2335 1.0853
C 1.9927 1.3336 -0.7683
O -0.5247 -2.0404 2.2823
H -2.2961 1.5351 0.9882
N 0.7746 -1.5923 -3.9977
H -0.8903 1.5295 -1.8394
C -0.8673 0.5021 -1.4586
S -1.6881 -0.9756 -3.7070
O -1.3562 -2.2636 -0.0487
H -0.4035 3.5511 1.9952
F 0.4371 1.9072 3.7037
N 0.7151 -0.7958 -2.8812
S -0.2762 -2.3220 0.9021
H 2.3973 0.7263 -1.5757
H -1.9056 1.7705 2.6965
Si 0.4694 0.5200 -0.0781
H 1.3515 -1.6887 -0.6188
H -2.1995 -0.6489 -0.6517
H 0.0074 -4.3650 0.0645
H 2.7471 1.4580 0.0073
H -0.4869 3.2612 0.2611
C -0.1736 1.4679 1.4499
C 0.9877 -1.2675 0.3205
C -0.4892 -0.3866 -2.6106
H 0.2708 -4.2961 1.7260
F 1.9882 1.1132 2.3906
O -2.2057 0.2243 -1.0675
C 0.0240 2.9688 1.1798
H 0.4158 0.0487 3.0049
C -1.6480 1.2096 1.7966
SMILES: CC(C)(C(F)F)[Si@@](C)(CS(N)(=O)=O)[C@H](O)c1nncs1

38
C11H21N3O2S
H 3.6326 -1.0928 -0.6381
H -2.3046 -1.9102 2.9311
H -0.8721 -2.0110 1.1614
S -0.9127 -1.1559 -1.0593
H -1.5616 -0.3599 3.3693
C 0.8607 -0.7695 -1.2019
O 2.4549 0.2683 0.3906
H 1.2423 1.8878 -0.7300
H -3.4165 -2.2335 0.7176
H -1.7517 1.1027 -0.7260
H -2.3008 2.5941 -0.0660
H -3.3059 -0.4820 3.2511
N 0.6678 1.6708 -1.5350
H 4.4919 0.6879 -2.2306
C -0.9803 -0.9964 0.7727
H 0.0670 0.8782 0.9582
H -3.5318 -0.8974 -0.4390
H 4.4661 0.2539 0.1530
C -2.3215 -0.4702 1.3293
C 1.3834 -0.6420 0.2476
H 0.5121 -0.3076 2.1910
H 1.3333 -1.6285 -1.6804
C 1.1083 0.4325 -2.1351
H 2.6888 -0.3667 -3.1459
C -3.4979 -1.1498 0.6197
C -2.3729 -0.8279 2.8148
O -2.8468 1.7321 2.1490
C 0.2487 -0.1803 1.1418
C -2.4919 1.0533 1.1999
C 3.5418 0.7992 -1.7057
N 2.4797 0.4914 -2.6514
H 0.4816 0.2604 -3.0133
H 1.7159 -1.6379 0.5672
H 3.4630 1.8501 -1.4210
H -4.4362 -0.8338 1.0746
N -2.2999 1.5893 -0.0319
H 0.7828 2.4208 -2.2042
C 3.5823 -0.0194 -0.4252
SMILES: CC(C)(C(N)=O)[C@@H]1C[C@@H]2OCCN[C@H](N)[C@@H]2S1